# Conformers of O=CBC[C@H]1CO1 (computed, gas phase, atoms numbered as in the SMILES, hydrogens last, ±0.4 kJ/mol)

conformer: shape | ΔE (kJ/mol)
1: O1-C2-B3-C4 80°; C2-B3-C4-C5 170°; B3-C4-C5-C6 -145° | 0.00
2: O1-C2-B3-C4 86°; C2-B3-C4-C5 -153°; B3-C4-C5-C6 100° | 0.54
3: O1-C2-B3-C4 -78°; C2-B3-C4-C5 -174°; B3-C4-C5-C6 100° | 1.19
4: O1-C2-B3-C4 0°; C2-B3-C4-C5 66°; B3-C4-C5-C6 88° | 12.90